Computed conformers (isolated molecules, atoms numbered as in the SMILES, hydrogens last, machine-learned potential, ±0.004 eV):

**C=C[C@@H](C=O)O/C=C/C(=C)C**

conformer,shape,energy above the lowest (eV)
1,C1-C2-C3-C4 -115°; C2-C3-C4-O5 -83°; C2-C3-O6-C7 172°; C3-O6-C7-C8 -1°; C7-C8-C9-C10 -179°,0.000
2,C1-C2-C3-C4 106°; C2-C3-C4-O5 -90°; C2-C3-O6-C7 173°; C3-O6-C7-C8 -1°; C7-C8-C9-C10 -179°,0.043
3,C1-C2-C3-C4 31°; C2-C3-C4-O5 -87°; C2-C3-O6-C7 172°; C3-O6-C7-C8 -2°; C7-C8-C9-C10 -180°,0.044
4,C1-C2-C3-C4 -114°; C2-C3-C4-O5 -76°; C2-C3-O6-C7 77°; C3-O6-C7-C8 -174°; C7-C8-C9-C10 -180°,0.058
5,C1-C2-C3-C4 98°; C2-C3-C4-O5 -78°; C2-C3-O6-C7 75°; C3-O6-C7-C8 -1°; C7-C8-C9-C10 178°,0.070

**C=C[C@@H](C=O)O/C=C\C(=C)C**

conformer,shape,energy above the lowest (eV)
1,C1-C2-C3-C4 118°; C2-C3-C4-O5 -39°; C2-C3-O6-C7 69°; C3-O6-C7-C8 175°; C7-C8-C9-C10 179°,0.000
2,C1-C2-C3-C4 30°; C2-C3-C4-O5 -92°; C2-C3-O6-C7 168°; C3-O6-C7-C8 165°; C7-C8-C9-C10 178°,0.005
3,C1-C2-C3-C4 107°; C2-C3-C4-O5 -101°; C2-C3-O6-C7 172°; C3-O6-C7-C8 165°; C7-C8-C9-C10 178°,0.007
4,C1-C2-C3-C4 102°; C2-C3-C4-O5 118°; C2-C3-O6-C7 170°; C3-O6-C7-C8 -177°; C7-C8-C9-C10 179°,0.021
5,C1-C2-C3-C4 27°; C2-C3-C4-O5 -80°; C2-C3-O6-C7 77°; C3-O6-C7-C8 -155°; C7-C8-C9-C10 -178°,0.028

**C=C[C@@H](N/C=C/CCl)c1ccc(C#N)cc1**

conformer,shape,energy above the lowest (eV)
1,C1-C2-C3-N4 -5°; C2-C3-N4-C5 -85°; C3-N4-C5-C6 18°; C5-C6-C7-Cl8 109°; C2-C3-C9-C10 -51°,0.000
2,C1-C2-C3-N4 119°; C2-C3-N4-C5 -174°; C3-N4-C5-C6 148°; C5-C6-C7-Cl8 114°; C2-C3-C9-C10 93°,0.031
3,C1-C2-C3-N4 121°; C2-C3-N4-C5 -174°; C3-N4-C5-C6 149°; C5-C6-C7-Cl8 -108°; C2-C3-C9-C10 92°,0.034
4,C1-C2-C3-N4 133°; C2-C3-N4-C5 -79°; C3-N4-C5-C6 15°; C5-C6-C7-Cl8 112°; C2-C3-C9-C10 -71°,0.035
5,C1-C2-C3-N4 8°; C2-C3-N4-C5 -161°; C3-N4-C5-C6 23°; C5-C6-C7-Cl8 113°; C2-C3-C9-C10 138°,0.054

**C[S@@](=O)[C@@H]1CCC1=O**

conformer,shape,energy above the lowest (eV)
1,C1-S2-C4-C5 174°,0.000
2,C1-S2-C4-C5 -76°,0.005

**C[S@@](=O)[C@H]1CCC1=O**

conformer,shape,energy above the lowest (eV)
1,C1-S2-C4-C5 -162°,0.000
2,C1-S2-C4-C5 -62°,0.110
3,C1-S2-C4-C5 79°,0.200
4,C1-S2-C4-C5 68°,0.213

**CC(=O)NC(C)(C)CC1CC1**

conformer,shape,energy above the lowest (eV)
1,C1-C2-N4-C5 174°; C2-N4-C5-C6 64°; N4-C5-C8-C9 -55°; C5-C8-C9-C10 160°,0.000
2,C1-C2-N4-C5 177°; C2-N4-C5-C6 -61°; N4-C5-C8-C9 55°; C5-C8-C9-C10 -164°,0.017
3,C1-C2-N4-C5 178°; C2-N4-C5-C6 61°; N4-C5-C8-C9 -180°; C5-C8-C9-C10 -159°,0.040
4,C1-C2-N4-C5 -177°; C2-N4-C5-C6 -61°; N4-C5-C8-C9 -178°; C5-C8-C9-C10 -159°,0.055
5,C1-C2-N4-C5 -175°; C2-N4-C5-C6 -61°; N4-C5-C8-C9 65°; C5-C8-C9-C10 163°,0.060